**Geometry, computed (isolated molecules, Å, at the energy minimum)**

44
C14H20F5N2O2P
H -1.503 0.542 3.483
C -0.518 -2.302 -0.691
N -0.544 1.134 0.584
H 1.948 2.301 -4.265
H 4.025 0.996 -3.378
N 0.086 0.682 -1.696
C 1.506 0.480 -2.007
H -0.471 2.865 -0.504
C -1.521 -1.875 2.403
O 0.946 2.937 1.000
C -0.338 0.224 -0.443
H -2.982 -3.450 2.727
H -1.049 3.036 1.178
H -3.517 -2.119 1.695
C -0.313 2.569 0.532
F 0.384 -2.236 -1.684
H -2.268 -3.360 4.593
P 2.421 2.077 -1.867
H -2.393 -3.311 1.078
H 1.955 -0.242 -1.323
C -0.992 -1.869 3.638
H -1.835 0.660 -2.505
H 1.583 2.796 0.282
C -1.026 -0.891 1.429
H -0.132 -1.243 3.854
H 4.528 0.891 -1.679
F -0.430 -3.357 5.343
C -0.938 0.455 1.695
C -0.636 -1.027 0.051
H 1.606 0.072 -3.017
H 4.721 2.406 -2.557
H -0.546 1.016 -3.656
H 0.744 3.132 -3.253
F -1.904 -1.809 5.780
C -1.465 -2.659 4.800
C 4.077 1.536 -2.432
H -0.806 -0.651 -3.113
C -0.823 0.398 -2.802
C -2.666 -2.745 1.966
O -1.231 1.165 2.800
C 1.805 2.916 -3.374
F -1.674 -2.690 -1.267
F -0.142 -3.309 0.109
H 2.328 3.862 -3.507
SMILES: C/C(=C\C(F)F)c1c(C(F)(F)F)c(N(C)CP(C)C)n(CO)c1O

33
C11H12F2N2O5S
F 1.044 -2.315 3.031
C 1.078 -1.018 2.573
N 0.033 1.361 0.032
C -0.396 -0.521 -2.002
H 0.130 -3.455 0.193
C -0.286 -0.432 2.683
H -0.663 -0.419 3.698
H 0.647 0.878 -3.248
F 1.537 -1.079 1.300
O -0.562 -1.340 -3.037
O 3.033 1.967 -3.170
C 3.379 2.260 -2.058
O 2.587 2.726 -1.087
H 0.811 3.619 -0.757
H 1.120 3.200 -2.472
O -1.864 -2.970 -1.507
C -0.583 0.214 0.290
C -2.353 0.748 2.001
H -2.617 0.646 3.051
H -3.138 0.306 1.392
O -2.820 -1.927 0.534
N -0.734 -3.184 0.640
C 0.465 1.574 -1.223
C 1.195 2.869 -1.439
H 1.820 -0.491 3.172
H -1.084 -2.111 -2.742
C -0.839 -0.765 -0.689
H -0.610 -2.852 1.586
H 4.404 2.189 -1.685
C -1.036 0.094 1.710
H -2.281 1.808 1.753
C 0.278 0.679 -2.253
S -1.695 -2.255 -0.271
SMILES: C/C(=C/C(F)F)c1nc(COC=O)cc(O)c1S(N)(=O)=O

44
C15H26O2S
C 0.306 -1.377 -1.852
C 1.925 -0.218 -0.536
H 0.786 1.516 -2.731
H 0.681 2.362 2.087
H -0.846 0.953 -3.041
H -3.044 2.104 1.631
H 1.122 -3.326 -1.217
C -0.544 1.988 3.834
H 3.459 -1.760 -0.870
H 0.372 -2.786 -4.323
C -1.073 1.267 1.466
H -0.599 0.300 1.662
C -0.929 1.632 0.021
C -0.377 2.306 2.352
H 2.189 0.288 0.391
H -3.778 0.779 3.593
O 2.794 -1.498 -3.671
H 2.346 0.348 -1.369
H -2.293 -0.153 3.543
C -2.017 1.870 4.210
C 1.182 -3.484 -4.136
H 1.710 -3.705 -5.060
H -3.033 0.392 1.243
H 0.823 -4.401 -3.678
H -0.662 -1.874 -1.889
H 0.471 -0.876 -2.806
C 2.413 -1.664 -0.586
O 3.362 -3.731 -2.749
C -0.235 1.528 -2.343
H 2.295 -2.138 0.388
C 0.408 -0.350 -0.715
H -0.590 2.556 -2.353
H -2.501 2.841 4.073
S 2.379 -2.736 -3.071
H -0.057 2.754 4.439
H -0.808 3.291 2.140
H -0.040 1.042 4.057
C -2.719 0.834 3.339
H -2.119 1.610 5.265
H 0.011 -0.818 0.189
C -2.550 1.153 1.858
C -0.302 0.958 -0.953
C 1.463 -2.361 -1.591
H -1.383 2.585 -0.245
SMILES: C/C(=C/C1CCCCC1)[C@@H]1CC[C@H](S(C)(=O)=O)C1

44
C15H26O2S
H -2.766 -0.214 -0.349
H -3.111 5.634 2.114
C -0.583 1.395 -0.340
H -0.168 -2.739 -2.375
H 1.001 -4.923 -2.676
H 2.968 -4.515 -1.238
H 1.326 -0.397 -0.822
C -0.636 -0.103 -0.191
H -1.552 5.234 2.882
C 0.498 3.517 -0.560
H 0.280 3.917 1.585
H -0.319 1.668 1.790
H -1.927 2.135 1.232
H 2.755 -4.514 1.225
S -1.617 4.777 0.570
C -0.869 2.144 0.975
H -1.361 1.695 -1.052
H -2.035 -1.705 0.241
C 1.715 -2.759 0.523
H 0.982 1.797 -1.826
C 0.730 2.025 -0.792
C 0.693 -2.996 -1.754
H -0.087 3.931 -1.383
O -2.620 4.246 -0.310
C 2.044 -4.884 -0.783
C -0.324 3.568 0.748
H 1.016 -4.708 1.096
C -2.317 4.895 2.190
C 0.866 -4.509 -1.676
C 1.891 -4.271 0.605
H 1.583 -2.333 1.520
H -0.375 -2.786 0.087
C 0.420 -0.879 -0.467
H -2.175 -0.305 1.299
H -2.726 3.933 2.485
C 0.529 -2.370 -0.365
C -1.969 -0.622 0.275
H 2.624 -2.310 0.105
H -0.048 -4.954 -1.270
H 2.137 -5.969 -0.711
H 1.547 1.670 -0.158
O -1.005 6.041 0.269
H 1.572 -2.553 -2.235
H 1.412 4.099 -0.482
SMILES: C/C(=C\C1CCCCC1)[C@@H]1CC[C@@H](S(C)(=O)=O)C1

44
C15H26O2S
C 0.104 -3.171 2.106
C 1.154 4.139 -2.398
C 0.521 -1.104 0.881
C -1.110 4.456 -1.359
H -0.180 -1.732 -1.646
C 0.405 1.154 -0.083
H 0.657 5.584 -0.888
C 0.189 5.139 -1.772
H -1.781 5.172 -0.882
C 0.129 -0.150 -0.216
H 2.093 4.628 -2.660
H -1.322 -1.498 2.016
C 0.120 2.266 -1.044
H 2.010 -4.068 1.452
H 1.351 -2.640 -0.401
H 0.723 3.762 -3.331
C -2.228 -4.709 2.133
H 0.885 -0.515 1.729
H 0.899 1.469 0.835
C -0.567 -0.740 -1.413
H -1.637 -0.854 -1.226
H -0.015 5.955 -2.466
H -2.648 -5.671 1.852
C -0.611 -2.018 1.377
H -2.281 -4.574 3.210
C 1.614 -2.115 0.518
O -0.491 -4.869 0.206
H -0.452 -0.121 -2.298
C -0.843 3.284 -0.421
H -1.150 -2.413 0.514
C 1.418 2.965 -1.461
H -0.013 -3.126 3.188
H -1.622 4.089 -2.254
H -2.735 -3.907 1.604
H 2.088 2.242 -1.929
H 2.584 -1.641 0.377
H -0.356 1.870 -1.945
S -0.532 -4.766 1.639
H -0.402 3.656 0.511
H -1.777 2.787 -0.152
C 1.595 -3.091 1.691
O 0.124 -5.762 2.438
H 1.923 3.328 -0.559
H 2.165 -2.691 2.529
SMILES: C/C(=C\C1CCCCC1)[C@@H]1CC[C@H](S(C)(=O)=O)C1

32
C9H18N4O
N 1.115 -0.615 0.219
C -1.240 -0.692 0.822
N -0.853 0.963 -1.039
C 0.388 -1.997 2.167
H 3.712 -0.277 1.088
H 2.603 -1.905 0.637
H 0.302 1.584 0.184
H 2.994 2.537 1.578
C -1.673 1.515 -2.124
H 2.520 -1.395 -0.908
C 3.070 0.588 1.121
H -0.187 0.293 -1.415
C -1.814 0.207 -0.226
H -3.759 0.959 -2.476
N 3.640 1.764 1.660
C -2.699 -0.518 -1.255
H -2.193 -1.435 -1.557
H -3.673 -0.789 -0.851
C 1.781 0.526 0.762
H 4.512 2.006 1.212
O 0.991 1.620 0.891
H 0.769 -2.947 1.794
H -2.615 -0.018 -3.378
H -1.049 1.742 -2.985
H -2.432 0.956 0.283
H -2.113 2.450 -1.775
N 1.958 -1.709 -0.127
C 0.018 -1.085 1.034
C -2.784 0.478 -2.425
H 1.166 -1.536 2.779
H -0.474 -2.195 2.798
H -1.981 -1.076 1.514
SMILES: C/C(=C/[C@@H]1CCCN1)N(N)/C(O)=C/N